**Computed bond dissociation enthalpy by substituent (gas phase, 298.15 K, from a machine-learned potential, ±0.5 kcal/mol)**

| substituent | molecule | product | bond dissociation enthalpy (kcal/mol) |
| --- | --- | --- | --- |
| fluoro | CN(C)c1ccc(F)s1 | CN(C)c1[c]cc(F)s1 + [H] | 115.6 |
| vinyl | C=Cc1ccc(N(C)C)s1 | C=Cc1c[c]c(N(C)C)s1 + [H] | 115.7 |
| dimethylamino | CN(C)c1ccc(N(C)C)s1 | CN(C)c1[c]cc(N(C)C)s1 + [H] | 114.7 |
| methoxy | COc1ccc(N(C)C)s1 | COc1c[c]c(N(C)C)s1 + [H] | 115.1 |
| ethyl | CCc1ccc(N(C)C)s1 | CCc1c[c]c(N(C)C)s1 + [H] | 115.4 |
| methylthio | CSc1ccc(N(C)C)s1 | CSc1c[c]c(N(C)C)s1 + [H] | 115.3 |
| isopropyl | CC(C)c1ccc(N(C)C)s1 | CC(C)c1c[c]c(N(C)C)s1 + [H] | 115.4 |
| trifluoromethyl | CN(C)c1ccc(C(F)(F)F)s1 | CN(C)c1[c]cc(C(F)(F)F)s1 + [H] | 116.3 |
| mercapto | CN(C)c1ccc(S)s1 | CN(C)c1[c]cc(S)s1 + [H] | 115.3 |
| H | 2-dimethylaminothiophene, CN(C)c1cccs1 | CN(C)c1[c]ccs1 + [H] | 115.5 |
| acetoxy | CC(=O)Oc1ccc(N(C)C)s1 | CC(=O)Oc1c[c]c(N(C)C)s1 + [H] | 115.4 |
| methoxycarbonyl | COC(=O)c1ccc(N(C)C)s1 | COC(=O)c1c[c]c(N(C)C)s1 + [H] | 115.8 |
| methylsulfonyl | CN(C)c1ccc(S(C)(=O)=O)s1 | CN(C)c1[c]cc(S(C)(=O)=O)s1 + [H] | 115.9 |
| cyclopropyl | CN(C)c1ccc(C2CC2)s1 | CN(C)c1[c]cc(C2CC2)s1 + [H] | 115.4 |
| cyano | CN(C)c1ccc(C#N)s1 | CN(C)c1[c]cc(C#N)s1 + [H] | 116.3 |
| chloro | CN(C)c1ccc(Cl)s1 | CN(C)c1[c]cc(Cl)s1 + [H] | 115.6 |
| acetamido | CC(=O)Nc1ccc(N(C)C)s1 | CC(=O)Nc1c[c]c(N(C)C)s1 + [H] | 115.5 |
| aminomethyl | CN(C)c1ccc(CN)s1 | CN(C)c1[c]cc(CN)s1 + [H] | 115.4 |
| carbamoyl | CN(C)c1ccc(C(N)=O)s1 | CN(C)c1[c]cc(C(N)=O)s1 + [H] | 115.6 |
| hydroxymethyl | CN(C)c1ccc(CO)s1 | CN(C)c1[c]cc(CO)s1 + [H] | 115.6 |
| bromo | CN(C)c1ccc(Br)s1 | CN(C)c1[c]cc(Br)s1 + [H] | 115.5 |
| carboxy | CN(C)c1ccc(C(=O)O)s1 | CN(C)c1[c]cc(C(=O)O)s1 + [H] | 115.8 |
| hydroxy | CN(C)c1ccc(O)s1 | CN(C)c1[c]cc(O)s1 + [H] | 115.3 |
| phenyl | CN(C)c1ccc(-c2ccccc2)s1 | CN(C)c1[c]cc(-c2ccccc2)s1 + [H] | 115.6 |
| ethynyl | C#Cc1ccc(N(C)C)s1 | C#Cc1c[c]c(N(C)C)s1 + [H] | 115.8 |
| formyl | CN(C)c1ccc(C=O)s1 | CN(C)c1[c]cc(C=O)s1 + [H] | 115.8 |
| tert-butyl | CN(C)c1ccc(C(C)(C)C)s1 | CN(C)c1[c]cc(C(C)(C)C)s1 + [H] | 115.3 |
| methyl | Cc1ccc(N(C)C)s1 | Cc1c[c]c(N(C)C)s1 + [H] | 115.4 |
| nitro | CN(C)c1ccc([N+](=O)[O-])s1 | CN(C)c1[c]cc([N+](=O)[O-])s1 + [H] | 116.1 |
| amino | CN(C)c1ccc(N)s1 | CN(C)c1[c]cc(N)s1 + [H] | 115.2 |
| benzyl | CN(C)c1ccc(Cc2ccccc2)s1 | CN(C)c1[c]cc(Cc2ccccc2)s1 + [H] | 115.5 |
| acetyl | CC(=O)c1ccc(N(C)C)s1 | CC(=O)c1c[c]c(N(C)C)s1 + [H] | 115.5 |

| substituent | molecule | product | bond dissociation enthalpy (kcal/mol) |
| --- | --- | --- | --- |
| cyanomethyl | N#CCC(O)(C#N)CBr | N#CC[C](C#N)CBr + [OH] | 85.0 |
| fluoromethyl | N#CC(O)(CF)CBr | N#C[C](CF)CBr + [OH] | 84.6 |
| vinyl | C=CC(O)(C#N)CBr | C=C[C](C#N)CBr + [OH] | 73.7 |
| 4-chlorophenyl | N#CC(O)(CBr)c1ccc(Cl)cc1 | N#C[C](CBr)c1ccc(Cl)cc1 + [OH] | 75.2 |
| H | N#CC(O)CBr | N#C[CH]CBr + [OH] | 84.6 |
| 4-cyanophenyl | N#Cc1ccc(C(O)(C#N)CBr)cc1 | N#C[C](CBr)c1ccc(C#N)cc1 + [OH] | 75.4 |